Proton affinities, computed (isolated molecules, 298.15 K, from a machine-learned potential, ±2 kJ/mol)

COC1CCN(CN)CC1

ion formed,atom,proton affinity (kJ/mol)
COC1CC[NH+](CN)CC1,N,991
COC1CCN(C[NH3+])CC1,N,930

CC(=O)NC1COC(=O)C1

ion formed,atom,proton affinity (kJ/mol)
CC(=O)NC1COC(=[OH+])C1,O,874
CC(=[OH+])NC1COC(=O)C1,O,868

CC(C)(C)COC(=O)C(O)CN

ion formed,atom,proton affinity (kJ/mol)
CC(C)(C)COC(=O)C(O)C[NH3+],N,942

CC([SiH3])OO

ion formed,atom,proton affinity (kJ/mol)
CC([SiH3])[OH+]O,O,758

CC(C)(C)c1cccnc1C(N)=O

ion formed,atom,proton affinity (kJ/mol)
CC(C)(C)c1ccc[nH+]c1C(N)=O,N,937
CC(C)(C)c1cccnc1C(N)=[OH+],O,898

CC(C)c1cccc(NC(=O)CS)c1

ion formed,atom,proton affinity (kJ/mol)
CC(C)c1cccc(NC(=[OH+])CS)c1,O,892
CC(C)c1cccc(NC(=O)C[SH2+])c1,S,805

CC(=O)c1coc(-c2ccccc2)n1

ion formed,atom,proton affinity (kJ/mol)
CC(=O)c1coc(-c2ccccc2)[nH+]1,N,917
CC(=[OH+])c1coc(-c2ccccc2)n1,O,879